Conformers of OCC[C@@H]1C=C(c2cccs2)C1 (calculated, gas phase, atoms numbered as in the SMILES, hydrogens last, ±0.4 kJ/mol):

conformer: shape, relative energy (kJ/mol)
1: H13-O1-C2-C3 -179°; O1-C2-C3-C4 64°; C2-C3-C4-C5 172°; C5-C6-C7-C8 179°, 0.0
2: H13-O1-C2-C3 65°; O1-C2-C3-C4 63°; C2-C3-C4-C5 173°; C5-C6-C7-C8 179°, 0.6
3: H13-O1-C2-C3 -62°; O1-C2-C3-C4 -178°; C2-C3-C4-C5 -73°; C5-C6-C7-C8 179°, 1.7
4: H13-O1-C2-C3 -180°; O1-C2-C3-C4 -179°; C2-C3-C4-C5 -71°; C5-C6-C7-C8 179°, 1.8
5: H13-O1-C2-C3 -66°; O1-C2-C3-C4 -61°; C2-C3-C4-C5 179°; C5-C6-C7-C8 178°, 2.7